Deprotonation enthalpy by substituent (computed, gas phase, 298.15 K, from a machine-learned potential, ±2 kJ/mol):

{"substituent": "2-thienyl", "molecule": "COC(=O)CCc1cccs1", "product": "COC(=O)[CH-]Cc1cccs1", "deprotonation_enthalpy_kj_per_mol": 1531}
{"substituent": "methoxy", "molecule": "COCCC(=O)OC", "product": "COC[CH-]C(=O)OC", "deprotonation_enthalpy_kj_per_mol": 1524}
{"substituent": "vinyl", "molecule": "C=CCCC(=O)OC", "product": "C=CC[CH-]C(=O)OC", "deprotonation_enthalpy_kj_per_mol": 1545}
{"substituent": "methoxymethyl", "molecule": "COCCCC(=O)OC", "product": "COCC[CH-]C(=O)OC", "deprotonation_enthalpy_kj_per_mol": 1547}
{"substituent": "H", "molecule": "CCC(=O)OC", "product": "C[CH-]C(=O)OC", "deprotonation_enthalpy_kj_per_mol": 1566}
{"substituent": "allyl", "molecule": "C=CCCCC(=O)OC", "product": "C=CCC[CH-]C(=O)OC", "deprotonation_enthalpy_kj_per_mol": 1547}
{"substituent": "benzyl", "molecule": "COC(=O)CCCc1ccccc1", "product": "COC(=O)[CH-]CCc1ccccc1", "deprotonation_enthalpy_kj_per_mol": 1540}
{"substituent": "aminomethyl", "molecule": "COC(=O)CCCN", "product": "COC(=O)[CH-]CCN", "deprotonation_enthalpy_kj_per_mol": 1543}